**Interaction energies, calculated (isolated molecules, molecules kept rigid in the shapes that they have in contact, zero with the same shapes far apart, ±0.4 kJ/mol)**

**F[C@@H](S)Cl and chloroform (ClC(Cl)Cl), S···Cl**

distance (Å)  interaction energy (kJ/mol)
3.54          -11
3.74          -16
3.94          -18
4.14          -17
4.34          -15
4.64          -12
4.94          -9
5.44          -6
5.94          -3
6.94          -1
7.94          0
9.94          0

**N=CS and bromomethane (CBr), S···Br**

distance (Å)  interaction energy (kJ/mol)
3.63          -12
3.83          -18
4.03          -19
4.23          -18
4.43          -16
4.73          -13
5.03          -10
5.53          -6
6.03          -4
7.03          -2
8.03          -1
10.03         0

**N=CCCF and dimethylamine (CNC), N···H**

distance (Å)  interaction energy (kJ/mol)
1.83          -13
2.03          -22
2.23          -24
2.43          -23
2.63          -21
2.93          -16
3.23          -12
3.73          -8
4.23          -5
5.23          -2
6.23          -1
8.23          0

**O=C1CC[C@@H]1Cl and methyl formate (COC=O), C···O**

distance (Å)  interaction energy (kJ/mol)
2.61          -18
2.81          -26
3.01          -28
3.21          -27
3.41          -24
3.71          -20
4.01          -16
4.51          -10
5.01          -7
6.01          -3
7.01          -2
9.01          -1

**methylamine (CN) and sulfur dioxide (O=S=O), N···S**

distance (Å)  interaction energy (kJ/mol)
2.09          -21
2.29          -34
2.49          -37
2.69          -35
2.89          -31
3.19          -24
3.49          -18
3.99          -11
4.49          -7
5.49          -3
6.49          -1
8.49          0

**methanethiol (CS) and naphthalene (c1ccc2ccccc2c1), S···C**

distance (Å)  interaction energy (kJ/mol)
3.25          -9
3.45          -16
3.65          -18
3.85          -17
4.05          -15
4.35          -12
4.65          -9
5.15          -5
5.65          -3
6.65          -1
7.65          -1
9.65          0